Computed conformers (isolated molecules, atoms numbered as in the SMILES, hydrogens last, from a machine-learned potential, ±0.004 eV):

**CSCO[C@]1([C@H](O)OB(O)c2ccoc2)C[C@H](CO)NC[C@@H]1F**

conformer	shape	ΔE (eV)
1	C1-S2-C3-O4 69°; S2-C3-O4-C5 -164°; C3-O4-C5-C6 94°; O4-C5-C6-O7 -76°; C5-C6-O7-H30 164°; O4 on C5 equatorial; C6 on C5 axial; C18 on C17 equatorial; F23 on C22 axial	0.000
2	C1-S2-C3-O4 -177°; S2-C3-O4-C5 108°; C3-O4-C5-C6 89°; O4-C5-C6-O7 57°; C5-C6-O7-H30 -36°; hydrogen bond O7-H···O4 2.22 Å; hydrogen bond O10-H···O7 1.97 Å	0.006
3	C1-S2-C3-O4 174°; S2-C3-O4-C5 161°; C3-O4-C5-C6 -67°; O4-C5-C6-O7 87°; C5-C6-O7-H30 -172°; O4 on C5 equatorial; C6 on C5 axial; C18 on C17 equatorial; F23 on C22 axial	0.071
4	C1-S2-C3-O4 -164°; S2-C3-O4-C5 -159°; C3-O4-C5-C6 -59°; O4-C5-C6-O7 -58°; C5-C6-O7-H30 -177°; O4 on C5 equatorial; C6 on C5 axial; C18 on C17 equatorial; F23 on C22 axial; hydrogen bond O19-H···N20 2.26 Å	0.116

**CSCO[C@]1([C@H](O)OB(O)c2ccoc2)C[C@@H](CO)NC[C@@H]1F**

conformer	shape	ΔE (eV)
1	C1-S2-C3-O4 170°; S2-C3-O4-C5 -105°; C3-O4-C5-C6 75°; O4-C5-C6-O7 -69°; C5-C6-O7-H30 80°; O4 on C5 axial; C6 on C5 equatorial; C18 on C17 equatorial; F23 on C22 equatorial; hydrogen bond O10-H···O7 1.97 Å; hydrogen bond O19-H···N20 2.26 Å	0.000
2	C1-S2-C3-O4 177°; S2-C3-O4-C5 82°; C3-O4-C5-C6 44°; O4-C5-C6-O7 43°; C5-C6-O7-H30 167°; O4 on C5 axial; C6 on C5 equatorial; C18 on C17 equatorial; F23 on C22 equatorial; hydrogen bond O7-H···O10 2.26 Å	0.207
3	C1-S2-C3-O4 -173°; S2-C3-O4-C5 141°; C3-O4-C5-C6 -79°; O4-C5-C6-O7 174°; C5-C6-O7-H30 170°; O4 on C5 axial; C6 on C5 equatorial; C18 on C17 equatorial; F23 on C22 equatorial	0.318
4	C1-S2-C3-O4 -59°; S2-C3-O4-C5 -137°; C3-O4-C5-C6 57°; O4-C5-C6-O7 160°; C5-C6-O7-H30 159°; O4 on C5 axial; C6 on C5 equatorial; C18 on C17 equatorial; F23 on C22 equatorial	0.322
5	C1-S2-C3-O4 66°; S2-C3-O4-C5 -173°; C3-O4-C5-C6 63°; O4-C5-C6-O7 33°; C5-C6-O7-H30 163°; O4 on C5 axial; C6 on C5 equatorial; C18 on C17 equatorial; F23 on C22 equatorial	0.383

**c1ccc(O[C@H]2CC[C@@H]2c2ccncc2)cc1**

conformer	shape	ΔE (eV)
1	C3-C4-O5-C6 2°; C4-O5-C6-C7 175°; C8-C9-C10-C11 132°	0.000
2	C3-C4-O5-C6 -3°; C4-O5-C6-C7 77°; C8-C9-C10-C11 -148°	0.012
3	C3-C4-O5-C6 176°; C4-O5-C6-C7 78°; C8-C9-C10-C11 -46°	0.032

**C=Cc1cc(C(C)=O)cc(OC)n1**

conformer	shape	ΔE (eV)
1	C1-C2-C3-C4 -179°; C4-C5-C6-C7 180°; C9-C10-O11-C12 180°	0.000
2	C1-C2-C3-C4 -7°; C4-C5-C6-C7 179°; C9-C10-O11-C12 179°	0.050
3	C1-C2-C3-C4 4°; C4-C5-C6-C7 2°; C9-C10-O11-C12 -1°	0.204

**O=CC[C@H](C[C@H]1CO1)c1ccc(F)cc1**

conformer	shape	ΔE (eV)
1	O1-C2-C3-C4 -16°; C2-C3-C4-C5 -85°; C3-C4-C5-C6 55°; C4-C5-C6-C7 -147°; C3-C4-C9-C10 -126°	0.000
2	O1-C2-C3-C4 10°; C2-C3-C4-C5 -166°; C3-C4-C5-C6 176°; C4-C5-C6-C7 -141°; C3-C4-C9-C10 64°	0.023
3	O1-C2-C3-C4 -3°; C2-C3-C4-C5 -70°; C3-C4-C5-C6 179°; C4-C5-C6-C7 -135°; C3-C4-C9-C10 57°	0.030
4	O1-C2-C3-C4 121°; C2-C3-C4-C5 -66°; C3-C4-C5-C6 174°; C4-C5-C6-C7 -135°; C3-C4-C9-C10 51°	0.033
5	O1-C2-C3-C4 1°; C2-C3-C4-C5 58°; C3-C4-C5-C6 61°; C4-C5-C6-C7 -146°; C3-C4-C9-C10 -90°	0.050

**C[C@H](CC#N)OC(=O)C[C@H]1CO1**

conformer	shape	ΔE (eV)
1	C1-C2-C3-C4 -60°; C1-C2-O6-C7 -160°; C2-O6-C7-O8 -1°; O6-C7-C9-C10 -35°; C7-C9-C10-C11 -141°	0.000
2	C1-C2-C3-C4 -57°; C1-C2-O6-C7 -158°; C2-O6-C7-O8 0°; O6-C7-C9-C10 164°; C7-C9-C10-C11 -149°	0.002
3	C1-C2-C3-C4 -59°; C1-C2-O6-C7 -161°; C2-O6-C7-O8 -1°; O6-C7-C9-C10 180°; C7-C9-C10-C11 92°	0.003
4	C1-C2-C3-C4 62°; C1-C2-O6-C7 -159°; C2-O6-C7-O8 -2°; O6-C7-C9-C10 -180°; C7-C9-C10-C11 94°	0.013
5	C1-C2-C3-C4 62°; C1-C2-O6-C7 -157°; C2-O6-C7-O8 -5°; O6-C7-C9-C10 -105°; C7-C9-C10-C11 -36°	0.015